# Geometry (computed, isolated molecules, Å, at the energy minimum)

## CP(C)[C@]1(C#Cc2ccsn2)CO[C@]2(S)C[C@@H](F)S[C@H]12, C13H15FNOPS3

35
CP(C)[C@]1(C#Cc2ccsn2)CO[C@]2(S)C[C@@H](F)S[C@H]12
C -0.7474 -0.5592 1.7819
H 0.4824 -3.0511 0.9401
H -0.5666 1.3715 -3.8252
P 1.7671 -1.7806 -0.7325
S -1.5110 2.5169 -0.5356
C -1.3384 -0.4942 3.0784
H 3.5412 -1.9033 0.8839
H 2.1120 -1.1442 1.6199
H -0.9073 2.9865 -3.1871
C 0.6970 0.8505 -1.0804
H -0.2413 -1.1448 -2.6697
H -2.7599 1.1738 2.7679
S 1.9609 0.9298 -2.3948
H 0.2532 -3.6859 -0.7087
C 0.9751 -3.2675 -0.0080
C -2.7123 0.2533 4.7451
H 3.1597 -0.2255 0.5073
C -0.2898 -0.5500 0.6629
S -1.7949 -1.0186 5.3984
C 1.1607 2.3711 -3.0964
H 1.0274 1.4445 -0.2338
H -1.4191 -1.6918 -1.4385
O -1.4924 0.3013 -1.8490
C 2.7237 -1.2017 0.7193
C -2.3515 0.4372 3.4401
H 1.7520 -4.0147 0.1534
C -0.6254 1.4126 -1.6885
F 1.4307 3.5170 -2.3486
H -3.4474 0.7921 5.3192
C -0.7352 -0.8977 -1.7244
C -0.3199 2.0833 -3.0384
C 0.3196 -0.5843 -0.6587
N -0.9469 -1.3320 4.0316
H -0.6991 3.5645 -0.7311
H 1.5429 2.5413 -4.1002

Rotational constants (GHz): 0.389, 0.151, 0.123

## O/N=C(\CC(F)F)c1ccc(Cl)cc1, C9H8ClF2NO

22
O/N=C(\CC(F)F)c1ccc(Cl)cc1
H 1.4448 0.4044 1.6008
C 0.9337 0.1687 -0.4755
C -3.2604 0.5392 0.1625
H 2.7579 0.7203 0.4582
C -1.1016 -0.1513 0.9372
C -2.7020 1.0052 -1.0226
C 2.4310 -1.3212 0.8698
Cl -4.9653 0.6847 0.4128
F 3.3323 -1.3207 1.8858
C 1.9042 0.0790 0.6705
H -3.3333 1.4583 -1.7723
C -0.5188 0.3050 -0.2457
F 1.4172 -2.1523 1.2434
C -1.3362 0.8865 -1.2210
H 2.9042 -1.7423 -0.0129
H -0.4971 -0.6261 1.6959
H 2.8469 0.0598 -2.7504
C -2.4716 -0.0394 1.1448
O 2.7107 0.0452 -1.8005
H -0.8896 1.2473 -2.1355
H -2.9232 -0.4023 2.0557
N 1.3165 0.1520 -1.7011

Rotational constants (GHz): 1.279, 0.275, 0.234

## CSc1ccccc1N[C@H]1CCC[C@@H]1[Si](C)(C)C, C15H25NSSi

43
CSc1ccccc1N[C@H]1CCC[C@@H]1[Si](C)(C)C
C 1.8687 -4.1198 -1.5068
H 0.7099 -5.1500 -0.0139
H -1.6289 2.7733 -2.7762
H 1.6059 0.5298 3.3697
H -3.4353 -3.2749 0.8126
H -1.8671 3.3540 -0.1757
N -0.4430 -0.7770 -0.4516
H 1.6320 3.9111 0.7932
C 0.3305 -1.8649 -0.8056
H -0.9143 3.8975 2.5168
H 2.4595 -4.9841 -1.7717
C -1.0829 2.7565 -0.6399
C -0.5777 2.9576 2.9573
S -1.0869 -3.2609 1.1125
C 1.9126 2.9334 1.1870
C -2.5992 -3.2506 0.1172
H -0.7322 0.2066 -2.7832
Si 0.4140 1.9548 1.7309
H 0.1152 -0.2505 2.8451
H -1.4607 2.4089 3.2888
H -2.6309 -4.1294 -0.5211
H 0.4366 1.5215 -2.6594
C 0.0004 0.5737 -0.7529
H -1.5809 1.0928 0.5914
H 2.5850 3.0982 2.0306
C -1.5164 2.0834 -1.9407
H -0.8546 -0.8936 0.4648
H 0.0148 3.1985 3.8411
C 0.8897 -4.2135 -0.5237
H 2.4782 2.4101 0.4142
H -2.4748 1.5840 -1.7848
H -0.2337 3.4179 -0.8356
H 2.8190 -2.8103 -2.9154
C 1.3120 -1.7858 -1.8023
H 1.4822 -0.8502 -2.3152
C -0.4159 1.0473 -2.1679
C 0.9648 0.3455 2.5060
H 1.0945 0.6132 -0.6689
C 0.1203 -3.1098 -0.1702
C -0.6569 1.5676 0.2344
C 2.0673 -2.9012 -2.1433
H -2.6509 -2.3466 -0.4851
H 1.5299 -0.2638 1.7976

Rotational constants (GHz): 0.491, 0.216, 0.201

## COC/C(=C\CO)C1CC1, C8H14O2

24
COC/C(=C\CO)C1CC1
H 1.8899 1.2530 -0.9986
C -2.2775 0.5849 0.6810
C -1.4418 0.4552 -0.5594
H -0.6330 -1.7748 0.9091
H 0.7128 -1.3003 -2.2463
H -1.7238 1.0607 -1.4119
H -2.3119 -0.3664 1.2210
C 0.5605 -0.3157 -1.8198
C 0.1417 -1.0842 0.5559
H 1.1636 -0.1512 3.5124
H 0.7848 0.6047 -3.8223
C 1.7797 0.5748 -1.8315
O 0.4833 -0.1890 1.6084
C 0.6376 0.8317 -2.7779
H -3.2989 0.8559 0.4235
C -0.3293 -0.2857 -0.6311
H 2.6994 0.1784 -2.2335
H 1.0226 -1.6760 0.2864
H -0.8949 1.3594 1.7495
H 0.0219 1.6957 -2.5826
O -1.7976 1.6180 1.5311
H 0.1134 -1.5372 3.1385
C 0.9090 -0.8899 2.7584
H 1.7883 -1.5018 2.5398

Rotational constants (GHz): 1.643, 0.969, 0.709